A distorted molecule: calculated positions (Å), displacements from the relaxed shape (Å), forces (eV/Å, ±0.009) and work on the way back, half of force times distance (eV); atoms in the order of the SMILES, hydrogens last

O=C/C=C\C(=O)OC[SiH3]

atom x y z dx dy dz Fx Fy Fz work
O1 4.552 -0.954 0.022 -0.131 0.043 0.175 29.781 -9.746 3.493 1.855
C2 3.591 -0.685 -0.111 0.057 -0.076 0.007 -29.735 10.631 -2.044 1.259
C3 2.337 -1.707 0.105 -0.085 -0.121 0.158 2.431 2.807 -2.451 0.467
C4 1.083 -1.470 -0.192 -0.027 -0.152 -0.180 1.673 8.240 1.298 0.766
C5 0.335 0.059 0.018 -0.174 0.020 0.041 19.636 -1.143 -3.700 1.796
O6 1.035 1.042 -0.213 -0.058 -0.050 -0.145 -0.589 0.367 1.057 0.069
O7 -0.774 -0.051 0.045 0.058 0.013 0.016 -17.438 -0.603 1.864 0.495
C8 -1.549 1.251 0.147 -0.011 0.056 0.121 -4.784 -6.987 -10.080 0.779
Si9 -3.354 0.768 0.279 0.024 -0.047 0.166 -1.091 0.411 -2.339 0.217
H10 3.380 0.488 -0.185 0.100 0.034 -0.052 -0.990 -1.615 -0.483 0.064
H11 2.666 -2.637 -0.196 -0.083 -0.018 -0.156 0.838 -2.557 0.531 0.053
H12 0.430 -2.091 0.066 0.031 0.039 0.034 -5.512 -5.906 0.845 0.186
H13 -1.281 1.782 -0.902 -0.004 0.032 -0.025 -1.190 -1.345 1.801 0.042
H14 -1.073 1.817 0.642 0.131 0.021 -0.230 5.918 7.227 7.854 0.440
H15 -3.807 -0.062 -1.064 -0.034 -0.061 -0.014 0.797 0.931 1.875 0.055
H16 -3.790 0.102 1.492 -0.114 0.016 0.134 0.155 -0.269 0.312 -0.010
H17 -4.044 2.097 0.156 0.058 -0.002 0.060 0.102 -0.441 0.168 -0.008

Sum of the work: 8.523 eV. Energy above the relaxed shape: 8.036 eV